## Conformers, computed (isolated molecules, atoms numbered as in the SMILES, hydrogens last, ±0.1 kcal/mol)

### CO[C@@H]1C[C@@H]2CCC[C@H]2[C@@H](P(C)C)C1

{"conformer": "1", "shape": "C1-O2-C3-C4 -72°; C9-C10-P11-C12 169°; O2 on C3 equatorial; C6 on C5 equatorial; C8 on C9 equatorial; P11 on C10 axial", "energy_above_the_lowest_kcal_per_mol": 0.00}
{"conformer": "2", "shape": "C1-O2-C3-C4 58°; C9-C10-P11-C12 169°; O2 on C3 equatorial; C6 on C5 equatorial; C8 on C9 equatorial; P11 on C10 axial", "energy_above_the_lowest_kcal_per_mol": 2.21}
{"conformer": "3", "shape": "C1-O2-C3-C4 -71°; C9-C10-P11-C12 99°; O2 on C3 equatorial; C6 on C5 equatorial; C8 on C9 equatorial; P11 on C10 axial", "energy_above_the_lowest_kcal_per_mol": 2.82}
{"conformer": "4", "shape": "C1-O2-C3-C4 -172°; C9-C10-P11-C12 -83°", "energy_above_the_lowest_kcal_per_mol": 4.14}
{"conformer": "5", "shape": "C1-O2-C3-C4 -80°; C9-C10-P11-C12 178°", "energy_above_the_lowest_kcal_per_mol": 4.39}

### COC1C[C@@H]2CCC[C@H]2C1

{"conformer": "1", "shape": "C1-O2-C3-C4 78°", "energy_above_the_lowest_kcal_per_mol": 0.00}
{"conformer": "2", "shape": "C1-O2-C3-C4 68°", "energy_above_the_lowest_kcal_per_mol": 2.38}